## Tautomers, calculated (isolated molecules, 298.15 K, from a machine-learned potential, ±0.3 kcal/mol)

tautomer A: tautomer B | ΔH (A to B) (kcal/mol) | ΔG (A to B) (kcal/mol) | B at equilibrium (%)
CN(C)N=C(O)O: CN(C)NC(=O)O | -11.4 | -11.4 | >99